Computed interaction energies (isolated molecules, molecules kept rigid in the shapes that they have in contact, zero with the same shapes far apart, machine-learned potential, ±0.4 kJ/mol)

**Clc1cnco1 and CN(C)C, C···N**

distance (Å)  energy (kJ/mol)
2.80          -9.5
3.00          -20.6
3.20          -23.1
3.40          -21.8
3.60          -19.0
3.90          -14.5
4.20          -10.7
4.70          -6.4
5.20          -3.9
6.20          -1.6
7.20          -0.8
9.20          -0.3

**N#CC1C=C1 and N, C···N**

distance (Å)  energy (kJ/mol)
2.83          -13.2
3.03          -19.2
3.23          -20.6
3.43          -19.8
3.63          -17.9
3.93          -14.6
4.23          -11.5
4.73          -7.5
5.23          -4.9
6.23          -2.1
7.23          -0.9
9.23          -0.2

**c1cc[nH+]cc1 and N#N, H···N**

distance (Å)  energy (kJ/mol)
1.69          -5.3
1.89          -16.1
2.09          -18.4
2.29          -17.3
2.49          -15.0
2.79          -11.5
3.09          -8.6
3.59          -5.5
4.09          -3.8
5.09          -2.0
6.09          -1.2
8.09          -0.6

**O=CCCCF and O, O···H**

distance (Å)  energy (kJ/mol)
1.54          -10.4
1.74          -25.2
1.94          -28.3
2.14          -26.7
2.34          -23.3
2.64          -17.9
2.94          -13.3
3.44          -8.0
3.94          -4.9
4.94          -2.0
5.94          -0.9
7.94          -0.3

**COC(C)=N and c1cnc[nH]1, N···H**

distance (Å)  energy (kJ/mol)
1.55          -17.9
1.75          -35.5
1.95          -39.5
2.15          -37.4
2.35          -32.8
2.65          -25.5
2.95          -19.2
3.45          -11.9
3.95          -7.5
4.95          -3.4
5.95          -1.8
7.95          -0.8

**c1ccc2ccccc2c1 and O=S=O, C···S**

distance (Å)  energy (kJ/mol)
2.76          -10.3
2.96          -18.5
3.16          -20.4
3.36          -19.3
3.56          -17.1
3.86          -13.5
4.16          -10.4
4.66          -6.6
5.16          -4.2
6.16          -2.1
7.16          -1.0
9.16          -0.3